Computed enthalpies of isomers of C13H15NO (gas phase, 298.15 K, ±0.011 eV)

isomer: relative enthalpy (eV)
- C=CC[C@@H]1C(=O)N[C@@H]1Cc1ccccc1: 0.060
- C=CC[C@@H]1C(=O)N[C@H]1Cc1ccccc1: 0.000